Calculated tautomeric equilibria (gas phase, 298.15 K, from a machine-learned potential, ±0.03 eV)

tautomer A	tautomer B	ΔH (A to B) (eV)	ΔG (A to B) (eV)	B at equilibrium (%)
C=C(O)Oc1c(C)cccc1Cl	CC(=O)Oc1c(C)cccc1Cl	-1.070	-1.093	>99
C=C(O)Oc1cccc(Br)c1[N+](=O)[O-]	CC(=O)Oc1cccc(Br)c1[N+](=O)[O-]	-1.041	-1.095	>99
C=C(O)Oc1cccc(C(C)C)c1N	CC(=O)Oc1cccc(C(C)C)c1N	-1.015	-1.025	>99
CC(=O)OC1C=CC=C(C(C)C)C1=O	CC(=O)Oc1cccc(C(C)C)c1O	-0.801	-0.787	>99
C=C(O)OC1C=CC=C(C(C)C)C1=O	CC(=O)Oc1cccc(C(C)C)c1O	-1.898	-1.936	>99
C=C(O)Oc1cccc(C(C)C)c1O	CC(=O)Oc1cccc(C(C)C)c1O	-1.065	-1.067	>99
C=C(O)Oc1cccc(C(F)(F)F)c1C#N	CC(=O)Oc1cccc(C(F)(F)F)c1C#N	-1.103	-1.123	>99
C=C(O)Oc1cccc(C(F)(F)F)c1C(=N)O	CC(=O)Oc1cccc(C(F)(F)F)c1C(N)=O	-1.590	-1.666	>99
CC(=O)Oc1cccc(C(F)(F)F)c1C(=N)O	CC(=O)Oc1cccc(C(F)(F)F)c1C(N)=O	-0.565	-0.591	>99
C=C(O)Oc1cccc(C(F)(F)F)c1C(N)=O	CC(=O)Oc1cccc(C(F)(F)F)c1C(N)=O	-0.924	-0.991	>99
C=C(O)Oc1cccc(F)c1O	CC(=O)Oc1cccc(F)c1O	-1.090	-1.087	>99
CC(=O)OC1=CC=CC(F)C1=O	CC(=O)Oc1cccc(F)c1O	-0.946	-0.916	>99
C=C(O)OC1=CC=CC(F)C1=O	CC(=O)Oc1cccc(F)c1O	-2.077	-2.079	>99
C=C(O)Oc1cccc(N(C)C)c1S(C)(=O)=O	CC(=O)Oc1cccc(N(C)C)c1S(C)(=O)=O	-1.103	-1.121	>99
C=C(O)Oc1cccc(O)c1-c1ccccc1	CC(=O)Oc1cccc(O)c1-c1ccccc1	-1.064	-1.095	>99
C=C(O)OC1=CC=CC(=O)C1c1ccccc1	CC(=O)Oc1cccc(O)c1-c1ccccc1	-1.957	-1.975	>99
CC(=O)OC1=CC=CC(=O)C1c1ccccc1	CC(=O)Oc1cccc(O)c1-c1ccccc1	-0.909	-0.908	>99
C=C(O)Oc1cccc(S(C)(=O)=O)c1[N+](=O)[O-]	CC(=O)Oc1cccc(S(C)(=O)=O)c1[N+](=O)[O-]	-1.043	-1.093	>99
CC(=O)OC1=C(C(N)=O)C(=S)CC=C1	CC(=O)Oc1cccc(S)c1C(N)=O	-1.120	-1.125	>99
C=C(O)OC1=CC=CC(=S)C1C(=N)O	CC(=O)Oc1cccc(S)c1C(N)=O	-2.375	-2.466	>99
C=C(O)Oc1cccc(S)c1C(N)=O	CC(=O)Oc1cccc(S)c1C(N)=O	-1.041	-1.077	>99
C=C(O)Oc1cccc([N+](=O)[O-])c1C(C)(C)C	CC(=O)Oc1cccc([N+](=O)[O-])c1C(C)(C)C	-1.059	-1.080	>99